Computed conformers (isolated molecules, atoms numbered as in the SMILES, hydrogens last, ±0.4 kJ/mol)

**C=CC[C@H]1CC[C@@H](c2ccco2)C1**

| conformer | shape | energy above the lowest (kJ/mol) |
| --- | --- | --- |
| 1 | C1-C2-C3-C4 117°; C2-C3-C4-C5 178°; C6-C7-C8-C9 -122° | 0.00 |
| 2 | C1-C2-C3-C4 -119°; C2-C3-C4-C5 65°; C6-C7-C8-C9 -125° | 0.03 |
| 3 | C1-C2-C3-C4 -117°; C2-C3-C4-C5 65°; C6-C7-C8-C9 -124° | 0.25 |
| 4 | C1-C2-C3-C4 -118°; C2-C3-C4-C5 -179°; C6-C7-C8-C9 -121° | 0.77 |
| 5 | C1-C2-C3-C4 116°; C2-C3-C4-C5 61°; C6-C7-C8-C9 116° | 1.68 |

**C=CC[C@H]1CC[C@H](c2ccncc2)C1**

| conformer | shape | energy above the lowest (kJ/mol) |
| --- | --- | --- |
| 1 | C1-C2-C3-C4 118°; C2-C3-C4-C5 179°; C6-C7-C8-C9 108° | 0.00 |
| 2 | C1-C2-C3-C4 -118°; C2-C3-C4-C5 65°; C6-C7-C8-C9 111° | 0.06 |
| 3 | C1-C2-C3-C4 -116°; C2-C3-C4-C5 179°; C6-C7-C8-C9 -71° | 0.70 |
| 4 | C1-C2-C3-C4 116°; C2-C3-C4-C5 64°; C6-C7-C8-C9 -68° | 0.95 |
| 5 | C1-C2-C3-C4 -119°; C2-C3-C4-C5 67°; C6-C7-C8-C9 -52° | 1.41 |

**C=CC[C@H]1CC[C@@H](c2ccncc2)C1**

| conformer | shape | energy above the lowest (kJ/mol) |
| --- | --- | --- |
| 1 | C1-C2-C3-C4 119°; C2-C3-C4-C5 178°; C6-C7-C8-C9 -116° | 0.00 |
| 2 | C1-C2-C3-C4 -120°; C2-C3-C4-C5 65°; C6-C7-C8-C9 -120° | 0.21 |
| 3 | C1-C2-C3-C4 -118°; C2-C3-C4-C5 65°; C6-C7-C8-C9 -130° | 0.38 |
| 4 | C1-C2-C3-C4 -115°; C2-C3-C4-C5 180°; C6-C7-C8-C9 -130° | 1.32 |
| 5 | C1-C2-C3-C4 -117°; C2-C3-C4-C5 64°; C6-C7-C8-C9 141° | 2.92 |